# Calculated conformers (isolated molecules, atoms numbered as in the SMILES, hydrogens last, ±0.004 eV)

## O=C(N[C@H]1CCS[C@H](S)C1)[C@H]1C[C@@H](COc2ccns2)CCN1

conformer: shape | relative energy (eV)
1: O1-C2-N3-C4 1°; C2-N3-C4-C5 104°; S7-C8-S9-H31 -165°; O1-C2-C11-C12 82°; C12-C13-C14-O15 62°; N3 on C4 equatorial; S9 on C8 axial; C2 on C11 equatorial; C14 on C13 equatorial | 0.000
2: O1-C2-N3-C4 2°; C2-N3-C4-C5 81°; S7-C8-S9-H31 54°; O1-C2-C11-C12 69°; C12-C13-C14-O15 66°; hydrogen bond N3-H···N23 2.14 Å | 0.167

## O=C(N[C@H]1CCS[C@H](S)C1)[C@@H]1C[C@@H](COc2ccns2)CCN1

1: O1-C2-N3-C4 1°; C2-N3-C4-C5 156°; S7-C8-S9-H31 -159°; O1-C2-C11-C12 -84°; C12-C13-C14-O15 -62°; N3 on C4 equatorial; S9 on C8 axial; C2 on C11 equatorial; C14 on C13 axial | 0.000
2: O1-C2-N3-C4 3°; C2-N3-C4-C5 104°; S7-C8-S9-H31 53°; O1-C2-C11-C12 159°; C12-C13-C14-O15 -51° | 0.064
3: O1-C2-N3-C4 2°; C2-N3-C4-C5 156°; S7-C8-S9-H31 -61°; O1-C2-C11-C12 -81°; C12-C13-C14-O15 -176° | 0.169
4: O1-C2-N3-C4 4°; C2-N3-C4-C5 157°; S7-C8-S9-H31 -61°; O1-C2-C11-C12 -79°; C12-C13-C14-O15 179° | 0.206
5: O1-C2-N3-C4 7°; C2-N3-C4-C5 83°; S7-C8-S9-H31 50°; O1-C2-C11-C12 148°; C12-C13-C14-O15 61° | 0.253

## O=C(N[C@H]1CCS[C@@H](S)C1)[C@H]1C[C@H](COc2ccns2)CCN1

1: O1-C2-N3-C4 0°; C2-N3-C4-C5 84°; S7-C8-S9-H31 62°; O1-C2-C11-C12 82°; C12-C13-C14-O15 -178°; N3 on C4 equatorial; S9 on C8 equatorial; C2 on C11 equatorial; C14 on C13 axial | 0.000
2: O1-C2-N3-C4 0°; C2-N3-C4-C5 157°; S7-C8-S9-H31 -175°; O1-C2-C11-C12 50°; C12-C13-C14-O15 56°; hydrogen bond N3-H···N23 2.13 Å | 0.210
3: O1-C2-N3-C4 -1°; C2-N3-C4-C5 134°; S7-C8-S9-H31 63°; O1-C2-C11-C12 -90°; C12-C13-C14-O15 -58°; hydrogen bond N23-H···O1 2.17 Å | 0.210
4: O1-C2-N3-C4 -3°; C2-N3-C4-C5 154°; S7-C8-S9-H31 -172°; O1-C2-C11-C12 15°; C12-C13-C14-O15 -60° | 0.271
5: O1-C2-N3-C4 161°; C2-N3-C4-C5 165°; S7-C8-S9-H31 -79°; O1-C2-C11-C12 -26°; C12-C13-C14-O15 -73°; N3 on C4 equatorial; S9 on C8 equatorial; C2 on C11 equatorial; C14 on C13 axial | 0.271

## O=C(N[C@H]1CCSC1)[C@H]1C[C@@H]2NC[C@@H]2S1

1: O1-C2-N3-C4 -3°; C2-N3-C4-C5 164°; O1-C2-C9-C10 83° | 0.000
2: O1-C2-N3-C4 -8°; C2-N3-C4-C5 159°; O1-C2-C9-C10 -5° | 0.037
3: O1-C2-N3-C4 -6°; C2-N3-C4-C5 169°; O1-C2-C9-C10 4° | 0.038
4: O1-C2-N3-C4 0°; C2-N3-C4-C5 85°; O1-C2-C9-C10 12° | 0.053
5: O1-C2-N3-C4 0°; C2-N3-C4-C5 -59°; O1-C2-C9-C10 85° | 0.053

## O=C(N[C@H]1CCSC1)[C@@H]1CCCc2ncnnc21

1: O1-C2-N3-C4 11°; C2-N3-C4-C5 77°; O1-C2-C9-C10 25° | 0.000
2: O1-C2-N3-C4 8°; C2-N3-C4-C5 82°; O1-C2-C9-C10 3°; hydrogen bond N3-H···N17 2.14 Å | 0.009
3: O1-C2-N3-C4 3°; C2-N3-C4-C5 161°; O1-C2-C9-C10 -3°; hydrogen bond N3-H···N17 2.14 Å | 0.012
4: O1-C2-N3-C4 6°; C2-N3-C4-C5 76°; O1-C2-C9-C10 -3°; hydrogen bond N3-H···N17 2.02 Å | 0.071
5: O1-C2-N3-C4 8°; C2-N3-C4-C5 165°; O1-C2-C9-C10 2°; hydrogen bond N3-H···N17 2.06 Å | 0.081

## O=C(N[C@H]1CCSC1)[C@H]1O[C@H]2CCCC[C@]23CCNCCC[C@H]13

1: O1-C2-N3-C4 3°; C2-N3-C4-C5 76°; O1-C2-C9-O10 173°; O10 on C11 equatorial; C17 on C16 equatorial; C23 on C16 axial | 0.000
2: O1-C2-N3-C4 1°; C2-N3-C4-C5 81°; O1-C2-C9-O10 -179°; O10 on C11 equatorial; C17 on C16 equatorial; C23 on C16 axial | 0.002
3: O1-C2-N3-C4 5°; C2-N3-C4-C5 97°; O1-C2-C9-O10 -166°; O10 on C11 equatorial; C17 on C16 equatorial; C23 on C16 axial | 0.087
4: O1-C2-N3-C4 4°; C2-N3-C4-C5 76°; O1-C2-C9-O10 168° | 0.093
5: O1-C2-N3-C4 5°; C2-N3-C4-C5 -60°; O1-C2-C9-O10 -167°; O10 on C11 equatorial; C17 on C16 equatorial; C23 on C16 axial; hydrogen bond N3-H···O10 2.11 Å | 0.098